Calculated conformers (gas phase, atoms numbered as in the SMILES, hydrogens last, machine-learned potential, ±0.4 kJ/mol):

CSc1cc(Br)cc(C2CC2)c1

conformer	shape	ΔE (kJ/mol)
1	C1-S2-C3-C4 -1°; C7-C8-C9-C10 36°	0.0
2	C1-S2-C3-C4 2°; C7-C8-C9-C10 143°	0.5
3	C1-S2-C3-C4 0°; C7-C8-C9-C10 -131°	4.5
4	C1-S2-C3-C4 123°; C7-C8-C9-C10 -147°	6.1

C[Si](C)(C)[C@H](O)CC(F)F

conformer	shape	ΔE (kJ/mol)
1	C1-Si2-C5-O6 -174°; Si2-C5-O6-H21 -176°; Si2-C5-C7-C8 -165°; C5-C7-C8-F9 -60°	0.0
2	C1-Si2-C5-O6 178°; Si2-C5-O6-H21 -52°; Si2-C5-C7-C8 -174°; C5-C7-C8-F9 68°	3.4
3	C1-Si2-C5-O6 46°; Si2-C5-O6-H21 52°; Si2-C5-C7-C8 60°; C5-C7-C8-F9 166°	7.6
4	C1-Si2-C5-O6 -177°; Si2-C5-O6-H21 -90°; Si2-C5-C7-C8 175°; C5-C7-C8-F9 162°	10.4
5	C1-Si2-C5-O6 -40°; Si2-C5-O6-H21 51°; Si2-C5-C7-C8 -67°; C5-C7-C8-F9 -48°	10.7

C=CCCc1cccc(OC(C)=O)c1

conformer	shape	ΔE (kJ/mol)
1	C1-C2-C3-C4 117°; C2-C3-C4-C5 63°; C3-C4-C5-C6 84°; C8-C9-O10-C11 -117°; C9-O10-C11-C12 -178°	0.0
2	C1-C2-C3-C4 -112°; C2-C3-C4-C5 66°; C3-C4-C5-C6 -100°; C8-C9-O10-C11 123°; C9-O10-C11-C12 180°	1.1
3	C1-C2-C3-C4 -116°; C2-C3-C4-C5 -61°; C3-C4-C5-C6 105°; C8-C9-O10-C11 -121°; C9-O10-C11-C12 -179°	1.5
4	C1-C2-C3-C4 116°; C2-C3-C4-C5 179°; C3-C4-C5-C6 88°; C8-C9-O10-C11 -125°; C9-O10-C11-C12 180°	1.5
5	C1-C2-C3-C4 0°; C2-C3-C4-C5 -180°; C3-C4-C5-C6 -93°; C8-C9-O10-C11 117°; C9-O10-C11-C12 180°	2.1

N#CC[P@H]CC(=O)O

conformer	shape	ΔE (kJ/mol)
1	C2-C3-P4-C5 43°; C3-P4-C5-C6 73°; P4-C5-C6-O7 -20°; C5-C6-O8-H14 178°	0.0
2	C2-C3-P4-C5 46°; C3-P4-C5-C6 86°; P4-C5-C6-O7 117°; C5-C6-O8-H14 -180°	4.0
3	C2-C3-P4-C5 -63°; C3-P4-C5-C6 -57°; P4-C5-C6-O7 2°; C5-C6-O8-H14 -179°	5.7
4	C2-C3-P4-C5 71°; C3-P4-C5-C6 -52°; P4-C5-C6-O7 -84°; C5-C6-O8-H14 -172°	7.5
5	C2-C3-P4-C5 172°; C3-P4-C5-C6 -56°; P4-C5-C6-O7 -2°; C5-C6-O8-H14 180°	11.7

14
N#CC[P@H]CC(=O)O conformer 1, 0.0 kJ/mol
N 2.14 0.25 1.88
C 1.80 0.73 0.89
C 1.31 1.26 -0.38
P 0.58 -0.05 -1.48
C -0.41 -1.01 -0.25
C -1.63 -0.25 0.17
O -1.78 0.94 0.04
O -2.56 -1.04 0.73
H 2.13 1.74 -0.92
H 0.54 2.00 -0.19
H 1.69 -0.91 -1.45
H -0.70 -1.96 -0.69
H 0.17 -1.24 0.65
H -3.29 -0.47 1.00

14
N#CC[P@H]CC(=O)O conformer 2, 4.0 kJ/mol
N 1.57 2.16 1.23
C 1.46 1.01 1.22
C 1.22 -0.42 1.17
P -0.58 -0.88 1.06
C -1.17 0.30 -0.25
C -0.95 -0.26 -1.62
O -1.81 -0.51 -2.43
O 0.36 -0.46 -1.87
H 1.63 -0.90 2.06
H 1.73 -0.84 0.30
H -1.00 -0.09 2.15
H -2.24 0.44 -0.11
H -0.66 1.26 -0.15
H 0.42 -0.81 -2.77

14
N#CC[P@H]CC(=O)O conformer 3, 5.7 kJ/mol
N -2.31 1.75 1.13
C -1.65 0.84 1.38
C -0.75 -0.28 1.63
P 1.01 0.25 1.31
C 0.89 0.63 -0.49
C 0.42 -0.47 -1.40
O 0.08 -1.57 -1.07
O 0.43 -0.06 -2.68
H -1.03 -1.12 1.00
H -0.83 -0.58 2.68
H 1.51 -1.06 1.18
H 0.23 1.49 -0.61
H 1.87 0.97 -0.83
H 0.11 -0.81 -3.21

14
N#CC[P@H]CC(=O)O conformer 4, 7.5 kJ/mol
N -0.31 2.67 -0.06
C -0.79 1.69 -0.44
C -1.37 0.45 -0.94
P -0.15 -0.85 -1.49
C 0.57 -1.42 0.13
C 1.09 -0.32 1.00
O 2.19 0.16 0.91
O 0.16 0.10 1.88
H -2.00 0.02 -0.17
H -2.00 0.68 -1.80
H 0.90 0.02 -1.84
H -0.20 -1.99 0.64
H 1.39 -2.09 -0.13
H 0.52 0.88 2.31

COC[C@H](O)/C=C/Cl

conformer	shape	ΔE (kJ/mol)
1	C1-O2-C3-C4 175°; O2-C3-C4-O5 -58°; C3-C4-O5-H15 46°; C3-C4-C6-C7 118°; hydrogen bond O5-H···O2 2.23 Å	0.0
2	C1-O2-C3-C4 175°; O2-C3-C4-O5 -56°; C3-C4-O5-H15 44°; C3-C4-C6-C7 -115°; hydrogen bond O5-H···O2 2.20 Å	2.9
3	C1-O2-C3-C4 -179°; O2-C3-C4-O5 58°; C3-C4-O5-H15 -45°; C3-C4-C6-C7 -121°; hydrogen bond O5-H···O2 2.24 Å	5.7
4	C1-O2-C3-C4 -78°; O2-C3-C4-O5 -50°; C3-C4-O5-H15 34°; C3-C4-C6-C7 -115°; hydrogen bond O5-H···O2 2.17 Å	7.2
5	C1-O2-C3-C4 -173°; O2-C3-C4-O5 58°; C3-C4-O5-H15 -55°; C3-C4-C6-C7 3°	8.1

17
COC[C@H](O)/C=C/Cl conformer 1, 0.0 kJ/mol
C 1.53 -2.34 0.66
O 0.90 -1.50 -0.27
C 0.02 -0.58 0.36
C -0.50 0.34 -0.73
O 0.58 0.99 -1.37
C -1.44 1.35 -0.16
C -1.20 2.66 -0.22
Cl -2.29 3.82 0.45
H 2.19 -3.01 0.10
H 0.80 -2.94 1.21
H 2.13 -1.77 1.38
H -0.80 -1.11 0.85
H 0.56 0.01 1.11
H -1.05 -0.28 -1.45
H 1.23 0.31 -1.55
H -2.34 0.98 0.31
H -0.33 3.08 -0.69

17
COC[C@H](O)/C=C/Cl conformer 2, 2.9 kJ/mol
C -1.53 2.34 0.66
O -0.67 1.60 -0.18
C -0.36 0.34 0.36
C 0.47 -0.39 -0.68
O -0.24 -0.45 -1.90
C 0.75 -1.79 -0.24
C 1.98 -2.21 0.02
Cl 2.34 -3.81 0.57
H -1.06 2.52 1.63
H -1.71 3.30 0.17
H -2.47 1.82 0.81
H 0.21 0.44 1.29
H -1.28 -0.22 0.56
H 1.41 0.15 -0.81
H -0.62 0.42 -2.03
H -0.09 -2.46 -0.14
H 2.86 -1.59 -0.09

17
COC[C@H](O)/C=C/Cl conformer 3, 5.7 kJ/mol
C 0.21 -2.52 -0.85
O -0.17 -1.39 -0.10
C 0.84 -0.40 -0.09
C 0.34 0.74 0.78
O 0.05 0.25 2.08
C -0.86 1.40 0.17
C -0.85 2.70 -0.13
Cl -2.20 3.50 -0.86
H -0.60 -3.24 -0.78
H 1.13 -2.97 -0.46
H 0.37 -2.25 -1.90
H 1.76 -0.81 0.34
H 1.04 -0.05 -1.10
H 1.14 1.47 0.90
H -0.45 -0.57 1.97
H -1.73 0.80 -0.03
H -0.01 3.35 0.05

17
COC[C@H](O)/C=C/Cl conformer 4, 7.2 kJ/mol
C 2.06 0.66 -1.34
O 1.59 -0.63 -1.02
C 0.20 -0.67 -0.77
C -0.13 -0.15 0.62
O 0.70 -0.79 1.57
C -1.55 -0.44 0.97
C -2.44 0.53 1.15
Cl -4.10 0.22 1.51
H 1.96 1.35 -0.49
H 3.11 0.56 -1.59
H 1.52 1.07 -2.20
H -0.35 -0.10 -1.53
H -0.09 -1.72 -0.83
H 0.03 0.94 0.66
H 1.54 -0.95 1.12
H -1.84 -1.48 1.06
H -2.20 1.58 1.10